Calculated conformers (isolated molecules, atoms numbered as in the SMILES, hydrogens last, ±0.004 eV)

CSC/C=C/C[N+](=O)[O-]

| conformer | shape | ΔE (eV) |
| --- | --- | --- |
| 1 | C1-S2-C3-C4 65°; S2-C3-C4-C5 -113°; C4-C5-C6-N7 -114°; C5-C6-N7-O8 -77° | 0.000 |
| 2 | C1-S2-C3-C4 68°; S2-C3-C4-C5 -113°; C4-C5-C6-N7 117°; C5-C6-N7-O8 -113° | 0.014 |
| 3 | C1-S2-C3-C4 72°; S2-C3-C4-C5 9°; C4-C5-C6-N7 112°; C5-C6-N7-O8 -104° | 0.057 |
| 4 | C1-S2-C3-C4 168°; S2-C3-C4-C5 112°; C4-C5-C6-N7 -116°; C5-C6-N7-O8 -67° | 0.074 |
| 5 | C1-S2-C3-C4 -72°; S2-C3-C4-C5 -115°; C4-C5-C6-N7 116°; C5-C6-N7-O8 68° | 0.082 |

FC(F)(F)C/C=C/CC(F)(F)F

| conformer | shape | ΔE (eV) |
| --- | --- | --- |
| 1 | F1-C2-C5-C6 -61°; C2-C5-C6-C7 118°; C6-C7-C8-C9 -118°; C7-C8-C9-F10 -58° | 0.000 |
| 2 | F1-C2-C5-C6 -59°; C2-C5-C6-C7 -121°; C6-C7-C8-C9 -122°; C7-C8-C9-F10 61° | 0.014 |
| 3 | F1-C2-C5-C6 62°; C2-C5-C6-C7 -122°; C6-C7-C8-C9 1°; C7-C8-C9-F10 60° | 0.076 |
| 4 | F1-C2-C5-C6 61°; C2-C5-C6-C7 -1°; C6-C7-C8-C9 1°; C7-C8-C9-F10 180° | 0.133 |

FC(F)(F)C/C=C\CC(F)(F)F

| conformer | shape | ΔE (eV) |
| --- | --- | --- |
| 1 | F1-C2-C5-C6 -177°; C2-C5-C6-C7 -101°; C6-C7-C8-C9 -102°; C7-C8-C9-F10 -56° | 0.000 |
| 2 | F1-C2-C5-C6 -179°; C2-C5-C6-C7 -1°; C6-C7-C8-C9 -124°; C7-C8-C9-F10 62° | 0.203 |